## Proton affinities (computed, isolated molecules, 298.15 K, ±0.03 eV)

### COC(=O)c1ccc2ccc(C(F)(F)F)cc2n1

| ion formed | atom | proton affinity (eV) |
| --- | --- | --- |
| COC(=O)c1ccc2ccc(C(F)(F)F)cc2[nH+]1 | N | 9.707 |
| COC(=[OH+])c1ccc2ccc(C(F)(F)F)cc2n1 | O | 9.088 |

### COC(=O)c1c(CSC2COCSC2)cnn1CCO

| ion formed | atom | proton affinity (eV) |
| --- | --- | --- |
| COC(=O)c1c(CSC2COCSC2)c[nH+]n1CCO | N | 9.669 |
| COC(=[OH+])c1c(CSC2COCSC2)cnn1CCO | O | 9.250 |
| COC(=O)c1c(C[SH+]C2COCSC2)cnn1CCO | S | 9.078 |
| COC(=O)c1c(CSC2COC[SH+]C2)cnn1CCO | S | 8.751 |

### NC(C(=O)NCC1CC1)c1ccccc1

| ion formed | atom | proton affinity (eV) |
| --- | --- | --- |
| [NH3+]C(C(=O)NCC1CC1)c1ccccc1 | N | 9.935 |
| NC(C(=[OH+])NCC1CC1)c1ccccc1 | O | 9.894 |